**Conformers, computed (isolated molecules, atoms numbered as in the SMILES, hydrogens last, ±0.4 kJ/mol)**

**Cc1ccc(CO/C=C/CCO)cc1**

conformer,shape,ΔE (kJ/mol)
1,C4-C5-C6-O7 -34°; C5-C6-O7-C8 -66°; C6-O7-C8-C9 -7°; C8-C9-C10-C11 -110°; C9-C10-C11-O12 61°,0.00
2,C4-C5-C6-O7 -130°; C5-C6-O7-C8 179°; C6-O7-C8-C9 -1°; C8-C9-C10-C11 -110°; C9-C10-C11-O12 63°,4.93
3,C4-C5-C6-O7 -34°; C5-C6-O7-C8 -73°; C6-O7-C8-C9 1°; C8-C9-C10-C11 -114°; C9-C10-C11-O12 -176°,9.84
4,C4-C5-C6-O7 -36°; C5-C6-O7-C8 -72°; C6-O7-C8-C9 0°; C8-C9-C10-C11 -113°; C9-C10-C11-O12 -174°,9.93
5,C4-C5-C6-O7 -129°; C5-C6-O7-C8 -178°; C6-O7-C8-C9 0°; C8-C9-C10-C11 114°; C9-C10-C11-O12 175°,11.34

**Cc1ccc(CO/C=C\CCO)cc1**

conformer,shape,ΔE (kJ/mol)
1,C4-C5-C6-O7 128°; C5-C6-O7-C8 -65°; C6-O7-C8-C9 178°; C8-C9-C10-C11 -79°; C9-C10-C11-O12 72°,0.00
2,C4-C5-C6-O7 -52°; C5-C6-O7-C8 -67°; C6-O7-C8-C9 164°; C8-C9-C10-C11 81°; C9-C10-C11-O12 -74°,1.00
3,C4-C5-C6-O7 -52°; C5-C6-O7-C8 -65°; C6-O7-C8-C9 -174°; C8-C9-C10-C11 6°; C9-C10-C11-O12 -69°,2.00
4,C4-C5-C6-O7 -121°; C5-C6-O7-C8 -169°; C6-O7-C8-C9 -178°; C8-C9-C10-C11 -82°; C9-C10-C11-O12 67°,3.11
5,C4-C5-C6-O7 -100°; C5-C6-O7-C8 176°; C6-O7-C8-C9 158°; C8-C9-C10-C11 -8°; C9-C10-C11-O12 72°,3.44

**Cc1ccc(CO/C=C/Cl)cc1**

conformer,shape,ΔE (kJ/mol)
1,C4-C5-C6-O7 -36°; C5-C6-O7-C8 -73°; C6-O7-C8-C9 4°,0.00
2,C4-C5-C6-O7 90°; C5-C6-O7-C8 180°; C6-O7-C8-C9 0°,0.46
3,C4-C5-C6-O7 -134°; C5-C6-O7-C8 66°; C6-O7-C8-C9 -166°,5.35
4,C4-C5-C6-O7 -47°; C5-C6-O7-C8 -65°; C6-O7-C8-C9 -168°,5.39

**Cc1ccc(CO/C=C\Cl)cc1**

conformer,shape,ΔE (kJ/mol)
1,C4-C5-C6-O7 40°; C5-C6-O7-C8 67°; C6-O7-C8-C9 -165°,0.00
2,C4-C5-C6-O7 42°; C5-C6-O7-C8 67°; C6-O7-C8-C9 -165°,0.06
3,C4-C5-C6-O7 -48°; C5-C6-O7-C8 -66°; C6-O7-C8-C9 175°,0.09
4,C4-C5-C6-O7 -137°; C5-C6-O7-C8 65°; C6-O7-C8-C9 177°,0.21
5,C4-C5-C6-O7 -141°; C5-C6-O7-C8 -178°; C6-O7-C8-C9 173°,4.39

**Cc1ccc(CO/C=C/F)cc1**

conformer,shape,ΔE (kJ/mol)
1,C4-C5-C6-O7 -36°; C5-C6-O7-C8 -73°; C6-O7-C8-C9 4°,0.00
2,C4-C5-C6-O7 -52°; C5-C6-O7-C8 178°; C6-O7-C8-C9 1°,0.55
3,C4-C5-C6-O7 -49°; C5-C6-O7-C8 -66°; C6-O7-C8-C9 -143°,3.44
4,C4-C5-C6-O7 -137°; C5-C6-O7-C8 67°; C6-O7-C8-C9 144°,3.57
5,C4-C5-C6-O7 43°; C5-C6-O7-C8 -172°; C6-O7-C8-C9 -140°,6.28

**Cc1ccc(CO/C=C/S)cc1**

conformer,shape,ΔE (kJ/mol)
1,C4-C5-C6-O7 -35°; C5-C6-O7-C8 -72°; C6-O7-C8-C9 1°; C8-C9-S10-H22 -115°,0.00
2,C4-C5-C6-O7 146°; C5-C6-O7-C8 -73°; C6-O7-C8-C9 4°; C8-C9-S10-H22 1°,8.72
3,C4-C5-C6-O7 -89°; C5-C6-O7-C8 180°; C6-O7-C8-C9 0°; C8-C9-S10-H22 0°,9.38